Conformers of S[C@H]1CCC[C@@H]1C1CC1 (computed, gas phase, atoms numbered as in the SMILES, hydrogens last, machine-learned potential, ±0.4 kJ/mol):

conformer: shape | ΔE (kJ/mol)
- 1: H10-S1-C2-C3 -178°; C5-C6-C7-C8 82° | 0.0
- 2: H10-S1-C2-C3 67°; C5-C6-C7-C8 154° | 3.1
- 3: H10-S1-C2-C3 174°; C5-C6-C7-C8 26° | 4.3
- 4: H10-S1-C2-C3 60°; C5-C6-C7-C8 49° | 7.5
- 5: H10-S1-C2-C3 -180°; C5-C6-C7-C8 -93° | 10.5